Conformers of C=C[C@H](CN)C[C@@H](C=C)c1ccc(C#N)cc1, computed (gas phase, atoms numbered as in the SMILES, hydrogens last, ±0.1 kcal/mol):

conformer: shape | ΔE (kcal/mol)
- 1: C1-C2-C3-C4 -109°; C2-C3-C4-N5 64°; C3-C4-N5-H24 62°; C2-C3-C6-C7 -62°; C3-C6-C7-C8 177° | 0.00
- 2: C1-C2-C3-C4 -112°; C2-C3-C4-N5 65°; C3-C4-N5-H24 -62°; C2-C3-C6-C7 -61°; C3-C6-C7-C8 179° | 0.34
- 3: C1-C2-C3-C4 -115°; C2-C3-C4-N5 174°; C3-C4-N5-H24 63°; C2-C3-C6-C7 -62°; C3-C6-C7-C8 178° | 1.18
- 4: C1-C2-C3-C4 -112°; C2-C3-C4-N5 62°; C3-C4-N5-H24 -52°; C2-C3-C6-C7 -175°; C3-C6-C7-C8 58° | 1.92
- 5: C1-C2-C3-C4 -112°; C2-C3-C4-N5 -68°; C3-C4-N5-H24 -173°; C2-C3-C6-C7 179°; C3-C6-C7-C8 57° | 2.08